Bonds broken and formed (calculated, isolated molecules, 298.15 K, bond dissociation enthalpies in kcal/mol, ±0.5 kcal/mol):

CCCSCCO + ammonia (N) → CCCSCN + methanol (CO): ΔH 12.2 kcal/mol
  broken: C-C in CCCSCCO 80.2, N-H in ammonia (N) 107.2
  formed: C-N in CCCSCN 79.2, C-H in methanol (CO) 96.0

CCCSCS(C)(=O)=O + chloromethane (CCl) → methane (C) + CS(=O)(=O)CSCCCCl: ΔH -4.0 kcal/mol
  broken: H-C in CCCSCS(C)(=O)=O 101.7, C-Cl in chloromethane (CCl) 83.6
  formed: H-C in methane (C) 104.7, C-Cl in CS(=O)(=O)CSCCCCl 84.6